## Conformers, computed (isolated molecules, atoms numbered as in the SMILES, hydrogens last, ±0.4 kJ/mol)

### CO[C@@H]([C@@H]1N[C@@H]1F)[C@H](C#N)C[C@H]1CC[C@@H](Cl)C1

conformer	shape	relative energy (kJ/mol)
1	C1-O2-C3-C4 88°; O2-C3-C4-N5 -78°; O2-C3-C8-C9 -168°; C3-C8-C11-C12 -144°; C8-C11-C12-C13 -57°	0.0
2	C1-O2-C3-C4 82°; O2-C3-C4-N5 -82°; O2-C3-C8-C9 -150°; C3-C8-C11-C12 -54°; C8-C11-C12-C13 177°	1.1
3	C1-O2-C3-C4 64°; O2-C3-C4-N5 -84°; O2-C3-C8-C9 -68°; C3-C8-C11-C12 -174°; C8-C11-C12-C13 61°	2.2
4	C1-O2-C3-C4 89°; O2-C3-C4-N5 -78°; O2-C3-C8-C9 -166°; C3-C8-C11-C12 -163°; C8-C11-C12-C13 172°	2.9
5	C1-O2-C3-C4 89°; O2-C3-C4-N5 -92°; O2-C3-C8-C9 57°; C3-C8-C11-C12 57°; C8-C11-C12-C13 66°	6.1

### CO[C@@H]([C@@H]1N[C@@H]1F)[C@H](C#N)C[C@H]1CC[C@H](Cl)C1

conformer	shape	relative energy (kJ/mol)
1	C1-O2-C3-C4 87°; O2-C3-C4-N5 -79°; O2-C3-C8-C9 -166°; C3-C8-C11-C12 -173°; C8-C11-C12-C13 65°	0.0
2	C1-O2-C3-C4 87°; O2-C3-C4-N5 -79°; O2-C3-C8-C9 -165°; C3-C8-C11-C12 -160°; C8-C11-C12-C13 176°	1.8
3	C1-O2-C3-C4 85°; O2-C3-C4-N5 -83°; O2-C3-C8-C9 -149°; C3-C8-C11-C12 -58°; C8-C11-C12-C13 179°	2.4
4	C1-O2-C3-C4 78°; O2-C3-C4-N5 -80°; O2-C3-C8-C9 -173°; C3-C8-C11-C12 69°; C8-C11-C12-C13 169°	6.3
5	C1-O2-C3-C4 124°; O2-C3-C4-N5 10°; O2-C3-C8-C9 180°; C3-C8-C11-C12 -177°; C8-C11-C12-C13 63°; hydrogen bond N5-H···O2 2.16 Å	11.3

### CO[C@@H]([C@H]1N[C@@H]1F)[C@@H](C#N)C[C@@H]1CC[C@@H](Cl)C1

conformer	shape	relative energy (kJ/mol)
1	C1-O2-C3-C4 66°; O2-C3-C4-N5 -169°; O2-C3-C8-C9 -66°; C3-C8-C11-C12 172°; C8-C11-C12-C13 -66°	0.0
2	C1-O2-C3-C4 157°; O2-C3-C4-N5 -44°; O2-C3-C8-C9 171°; C3-C8-C11-C12 170°; C8-C11-C12-C13 -67°	0.4
3	C1-O2-C3-C4 65°; O2-C3-C4-N5 -169°; O2-C3-C8-C9 -67°; C3-C8-C11-C12 63°; C8-C11-C12-C13 -81°	1.9
4	C1-O2-C3-C4 129°; O2-C3-C4-N5 -30°; O2-C3-C8-C9 61°; C3-C8-C11-C12 -178°; C8-C11-C12-C13 -62°	2.7
5	C1-O2-C3-C4 65°; O2-C3-C4-N5 -173°; O2-C3-C8-C9 158°; C3-C8-C11-C12 63°; C8-C11-C12-C13 178°	4.7

### NCCOC(=O)[C@@H](N)C=O

conformer	shape	relative energy (kJ/mol)
1	H11-N1-C2-C3 -172°; N1-C2-C3-O4 -59°; C2-C3-O4-C5 -80°; C3-O4-C5-O6 -7°; O4-C5-C7-N8 160°	0.0
2	H11-N1-C2-C3 -69°; N1-C2-C3-O4 64°; C2-C3-O4-C5 179°; C3-O4-C5-O6 -2°; O4-C5-C7-N8 171°; hydrogen bond N8-H···O6 2.24 Å; hydrogen bond N8-H···O10 2.21 Å	1.8
3	H11-N1-C2-C3 -58°; N1-C2-C3-O4 177°; C2-C3-O4-C5 82°; C3-O4-C5-O6 0°; O4-C5-C7-N8 173°; hydrogen bond N8-H···O10 2.20 Å; hydrogen bond N8-H···O6 2.24 Å	5.3
4	H11-N1-C2-C3 -176°; N1-C2-C3-O4 -63°; C2-C3-O4-C5 -176°; C3-O4-C5-O6 3°; O4-C5-C7-N8 -160°	6.5
5	H11-N1-C2-C3 169°; N1-C2-C3-O4 -67°; C2-C3-O4-C5 180°; C3-O4-C5-O6 1°; O4-C5-C7-N8 177°; hydrogen bond N8-H···O10 2.20 Å; hydrogen bond N8-H···O6 2.24 Å	7.6

### O=C[C@H]1CN[C@H](C(F)(F)F)NC1

conformer	shape	relative energy (kJ/mol)
1	O1-C2-C3-C4 -2°; N5-C6-C7-F8 50°; C2 on C3 equatorial; C7 on C6 equatorial	0.0
2	O1-C2-C3-C4 114°; N5-C6-C7-F8 -54°; C2 on C3 equatorial; C7 on C6 equatorial	4.3
3	O1-C2-C3-C4 -25°; N5-C6-C7-F8 54°	15.5
4	O1-C2-C3-C4 11°; N5-C6-C7-F8 177°	20.0
5	O1-C2-C3-C4 110°; N5-C6-C7-F8 178°	22.6

### CCC[C@@H](O)CC(C)(C)C

conformer	shape	relative energy (kJ/mol)
1	C1-C2-C3-C4 177°; C2-C3-C4-O5 60°; C3-C4-O5-H19 -59°; C3-C4-C6-C7 166°; C4-C6-C7-C8 -177°	0.0
2	C1-C2-C3-C4 62°; C2-C3-C4-O5 52°; C3-C4-O5-H19 67°; C3-C4-C6-C7 167°; C4-C6-C7-C8 -57°	1.8
3	C1-C2-C3-C4 -175°; C2-C3-C4-O5 169°; C3-C4-O5-H19 -50°; C3-C4-C6-C7 167°; C4-C6-C7-C8 -59°	2.0
4	C1-C2-C3-C4 -57°; C2-C3-C4-O5 176°; C3-C4-O5-H19 -51°; C3-C4-C6-C7 168°; C4-C6-C7-C8 -58°	3.7
5	C1-C2-C3-C4 177°; C2-C3-C4-O5 -65°; C3-C4-O5-H19 179°; C3-C4-C6-C7 65°; C4-C6-C7-C8 44°	6.7